Electron affinities of radicals (calculated, gas phase, 298.15 K, from a machine-learned potential, ±0.5 kcal/mol)

radical: anion | electron affinity (kcal/mol)
- Cc1scnc1C[NH]: Cc1scnc1C[NH-] | 25.3
- COCNC(=O)[C](N)N(C)C: COCNC(=O)[C-](N)N(C)C | 25.6
- [NH]Cc1ccnc(CO)n1: [NH-]Cc1ccnc(CO)n1 | 35.0
- COCNC(=O)C([NH])N(C)C: COCNC(=O)C([NH-])N(C)C | 39.8
- CC(=O)NC(C)([NH])O: CC(=O)NC(C)([NH-])O | 44.0
- O=C1CCC(C2CC2)C[C]1CO: O=C1CCC(C2CC2)C[C-]1CO | 46.3
- [CH2]C(=O)NC(C)(N)O: [CH2-]C(=O)NC(C)(N)O | 46.5
- NCc1ccnc(C[O])n1: NCc1ccnc(C[O-])n1 | 49.4
- O=C1[CH]CC(C2CC2)CC1CO: O=C1[CH-]CC(C2CC2)CC1CO | 49.7
- [O]CC1CC(C2CC2)CCC1=O: O=C1CCC(C2CC2)CC1C[O-] | 53.3
- N#Cc1ccc(C(O)C=C[CH]C(=O)O)cc1: N#Cc1ccc(C(O)C=C[CH-]C(=O)O)cc1 | 58.5
- CC(=O)NC(C)(N)[O]: CC(=O)NC(C)(N)[O-] | 65.8
- N#Cc1ccc(C([O])C=CCC(=O)O)cc1: N#Cc1ccc(C([O-])C=CCC(=O)O)cc1 | 69.5
- COC[N]C(=O)C(N)N(C)C: COC[N-]C(=O)C(N)N(C)C | 70.7
- CC(=O)[N]C(C)(N)O: CC(=O)[N-]C(C)(N)O | 72.5
- [CH2]S(=O)(=O)C=NC(=O)Cc1ccncc1: [CH2-]S(=O)(=O)C=NC(=O)Cc1ccncc1 | 74.5
- CS(=O)(=O)C=NC(=O)[CH]c1ccncc1: CS(=O)(=O)C=NC(=O)[CH-]c1ccncc1 | 75.9
- N#Cc1ccc(C(O)C=CCC([O])=O)cc1: N#Cc1ccc(C(O)C=CCC(=O)[O-])cc1 | 100.8